# Electron affinities of radicals, computed (isolated molecules, 298.15 K, machine-learned potential, ±0.02 eV)

radical,anion,electron affinity (eV)
NC1CC[C](C(=O)O)C1,NC1CC[C-](C(=O)O)C1,1.503
NC1CCC(C([O])=O)C1,NC1CCC(C(=O)[O-])C1,3.497
CN(C)C(=O)[CH]C#N,CN(C)C(=O)[CH-]C#N,2.565